**Conformers (calculated, isolated molecules, atoms numbered as in the SMILES, hydrogens last, from a machine-learned potential, ±0.004 eV)**

COC(=O)NS(=O)(=O)c1ncc2cc(C)ccc2n1

| conformer | shape | relative energy (eV) |
| --- | --- | --- |
| 1 | C1-O2-C3-O4 2°; O2-C3-N5-S6 18°; C3-N5-S6-O7 -60°; N5-S6-C9-N10 -170° | 0.000 |
| 2 | C1-O2-C3-O4 0°; O2-C3-N5-S6 172°; C3-N5-S6-O7 63°; N5-S6-C9-N10 -35° | 0.004 |
| 3 | C1-O2-C3-O4 0°; O2-C3-N5-S6 171°; C3-N5-S6-O7 -164°; N5-S6-C9-N10 -37° | 0.005 |
| 4 | C1-O2-C3-O4 0°; O2-C3-N5-S6 169°; C3-N5-S6-O7 59°; N5-S6-C9-N10 161° | 0.008 |
| 5 | C1-O2-C3-O4 1°; O2-C3-N5-S6 -11°; C3-N5-S6-O7 -166°; N5-S6-C9-N10 -33° | 0.016 |

CNC(=O)OCCc1ccccc1

| conformer | shape | relative energy (eV) |
| --- | --- | --- |
| 1 | C1-N2-C3-O4 9°; N2-C3-O5-C6 -176°; C3-O5-C6-C7 82°; O5-C6-C7-C8 177°; C6-C7-C8-C9 -92° | 0.000 |
| 2 | C1-N2-C3-O4 -8°; N2-C3-O5-C6 -178°; C3-O5-C6-C7 77°; O5-C6-C7-C8 56°; C6-C7-C8-C9 -95° | 0.013 |
| 3 | C1-N2-C3-O4 -10°; N2-C3-O5-C6 -180°; C3-O5-C6-C7 172°; O5-C6-C7-C8 -64°; C6-C7-C8-C9 -80° | 0.034 |
| 4 | C1-N2-C3-O4 9°; N2-C3-O5-C6 -178°; C3-O5-C6-C7 180°; O5-C6-C7-C8 180°; C6-C7-C8-C9 88° | 0.034 |
| 5 | C1-N2-C3-O4 8°; N2-C3-O5-C6 -180°; C3-O5-C6-C7 -176°; O5-C6-C7-C8 64°; C6-C7-C8-C9 -94° | 0.034 |